Calculated electron affinities of radicals (isolated molecules, 298.15 K, machine-learned potential, ±3 kJ/mol)

| radical | anion | electron affinity (kJ/mol) |
| --- | --- | --- |
| COC(=O)c1c(CSC2COCSC2)cnn1CC[O] | COC(=O)c1c(CSC2COCSC2)cnn1CC[O-] | 265 |
| [NH]C(C(=O)NCC1CC1)c1ccccc1 | [NH-]C(C(=O)NCC1CC1)c1ccccc1 | 170 |
| N[C](C(=O)NCC1CC1)c1ccccc1 | N[C-](C(=O)NCC1CC1)c1ccccc1 | 124 |
| NC(C(=O)[N]CC1CC1)c1ccccc1 | NC(C(=O)[N-]CC1CC1)c1ccccc1 | 294 |
| [NH]C(=O)C1COO1 | [NH-]C(=O)C1COO1 | 321 |
| [CH2]C(=O)ON1CCC(Cc2ccccc2)CC1 | [CH2-]C(=O)ON1CCC(Cc2ccccc2)CC1 | 179 |